A relaxed molecule, computed positions (Å). Atoms in no particular order

atom x y z
O1 -0.999 -1.504 -0.233
H2 0.237 0.148 -1.673
N3 -0.309 -1.508 0.974
C4 0.639 0.759 0.332
H5 0.286 1.915 -1.397
C6 0.407 -0.465 1.167
H7 -1.469 -2.341 -0.197
H8 0.945 -0.468 2.104
C9 -0.029 0.957 -0.995
O10 1.401 1.583 0.799
H11 -1.110 0.924 -0.881

Bonds of each atom but hydrogen, with their lengths:
O1: N3 1.390, H7 0.961
N3: O1 1.390, C6 1.280
C4: C6 1.500, C9 1.499, O10 1.216
C6: N3 1.280, C4 1.500, H8 1.080
C9: H2 1.089, C4 1.499, H5 1.086, H11 1.087
O10: C4 1.216

Double bonds: N3=C6, C4=O10

SMILES: CC(=O)/C=N\O

Atoms in the order of the SMILES: C9, C4, O10, C6, N3, O1